Geometry and vibrations, computed (gas phase, Å, at the energy minimum):

**CO/C(CCc1ccccc1)=N\Cc1cccs1, C15H17NOS**

Vibrational wavenumbers, cm⁻¹: 31, 44, 51, 60, 67, 74, 98, 140, 163, 188, 213, 237, 305, 311, 349, 371, 387, 413, 468, 501, 515, 560, 572, 592, 628, 662, 678, 708, 714, 721, 759, 766, 769, 781, 841, 864, 871, 912, 915, 947, 958, 988, 991, 1008, 1017, 1021, 1048, 1060, 1064, 1095, 1104, 1120, 1161, 1171, 1179, 1189, 1197, 1203, 1226, 1236, 1243, 1288, 1295, 1332, 1352, 1359, 1365, 1386, 1395, 1480, 1484, 1486, 1489, 1496, 1506, 1512, 1517, 1531, 1579, 1629, 1652, 1718, 3041, 3046, 3049, 3077, 3098, 3104, 3125, 3130, 3155, 3163, 3177, 3184, 3194, 3205, 3209, 3222, 3253
Zero-point energy: 181.3 kcal/mol
Entropy at 298.15 K (vibrations below 60 cm^-1 counted as 60): 555.0 J/(mol K)
Rotational constants (GHz): 0.552, 0.327, 0.262

35
CO/C(CCc1ccccc1)=N\Cc1cccs1 C15H17NOS
C -0.620 0.936 -1.578
H 1.685 -2.534 -0.914
C 1.900 0.559 0.112
C 0.493 0.071 2.801
H 2.400 0.933 3.235
C -0.170 -1.121 2.721
H -2.635 -1.187 0.141
S -0.573 1.330 3.293
N 1.984 1.168 1.224
C -0.928 0.509 -2.871
C 1.919 0.362 2.442
C -1.547 -1.018 3.067
C 1.764 -1.483 -1.172
H 0.470 2.662 -2.204
H -0.450 0.989 -3.717
H -1.030 0.640 0.510
H 2.677 -1.324 -1.745
C -2.452 -1.141 -2.001
H -2.871 0.621 3.701
H -3.158 -1.943 -2.164
H -2.235 -1.849 3.075
C 0.434 1.984 -1.350
H 2.442 -0.590 2.337
C 1.836 1.379 -1.151
O 1.810 -0.795 0.073
C -1.904 0.258 3.397
C -1.254 0.318 -0.499
C -1.838 -0.520 -3.085
H 0.895 -1.189 -1.758
C -2.160 -0.717 -0.709
H 0.315 -2.034 2.409
H 2.121 0.802 -2.029
H 0.196 2.571 -0.464
H 2.552 2.190 -1.031
H -2.068 -0.836 -4.093

**O=C(Nc1ccncn1)[C@]12CCCCC[C@H]1CNC2, C14H20N4O**

Vibrational wavenumbers, cm⁻¹: 32, 43, 61, 73, 98, 156, 171, 214, 220, 245, 278, 291, 311, 325, 364, 376, 379, 385, 423, 446, 504, 537, 561, 592, 624, 652, 684, 727, 772, 795, 834, 841, 847, 858, 873, 880, 899, 902, 943, 955, 978, 987, 1000, 1002, 1005, 1023, 1034, 1050, 1069, 1089, 1090, 1108, 1136, 1139, 1160, 1179, 1183, 1196, 1220, 1227, 1230, 1259, 1265, 1279, 1299, 1308, 1330, 1332, 1336, 1344, 1371, 1382, 1390, 1397, 1402, 1404, 1409, 1424, 1433, 1478, 1488, 1492, 1493, 1502, 1506, 1513, 1528, 1566, 1618, 1636, 1748, 2970, 2975, 3009, 3013, 3017, 3025, 3043, 3045, 3059, 3065, 3069, 3075, 3088, 3097, 3108, 3179, 3186, 3264, 3377, 3549
Zero-point energy: 212.2 kcal/mol
Entropy at 298.15 K (vibrations below 60 cm^-1 counted as 60): 530.4 J/(mol K)
Rotational constants (GHz): 0.733, 0.229, 0.203

39
O=C(Nc1ccncn1)[C@]12CCCCC[C@H]1CNC2 C14H20N4O
H -0.366 -0.447 1.423
O -0.787 1.091 -1.602
H -1.346 3.198 -1.192
H 3.440 -0.309 0.934
C 0.275 -1.167 0.911
H 2.447 0.166 -1.311
N 0.921 3.641 1.250
H -0.294 -2.785 2.135
H 1.275 1.346 0.760
C 0.536 -0.650 -0.551
C 0.665 4.932 1.439
C -1.817 -2.666 0.628
H 1.256 5.425 2.200
H 0.541 -2.485 -1.647
N -0.232 5.682 0.804
H -3.040 -3.104 -1.075
N 0.498 1.676 0.187
N 2.447 -0.236 0.766
C -0.362 -2.543 1.071
H 2.461 -1.563 -0.906
C 2.080 -0.579 -0.604
C -0.004 0.780 -0.726
H -2.039 -0.877 -1.531
H -1.676 5.624 -0.664
H -1.738 -2.043 -2.789
C -0.773 3.697 -0.431
H 1.630 -0.840 2.617
H -2.361 -1.758 0.909
C 1.664 -1.162 1.578
C -1.494 -1.793 -1.755
H -2.282 -3.485 1.179
H 0.321 -1.047 -2.620
C -1.984 -2.924 -0.862
H 2.074 -2.181 1.545
C -0.939 5.036 -0.130
C 0.014 -1.528 -1.689
H -1.454 -3.846 -1.120
C 0.197 3.020 0.313
H 0.244 -3.295 0.556

**O=C(Nc1ccncn1)[C@]12CCCCC[C@@H]1CNC2, C14H20N4O**

Vibrational wavenumbers, cm⁻¹: 26, 41, 58, 95, 117, 134, 156, 191, 226, 249, 264, 270, 296, 341, 358, 365, 385, 390, 403, 476, 518, 521, 562, 593, 616, 663, 685, 743, 765, 795, 806, 831, 856, 863, 868, 876, 896, 922, 935, 944, 955, 987, 994, 1004, 1024, 1029, 1036, 1071, 1085, 1085, 1090, 1110, 1117, 1137, 1161, 1194, 1196, 1201, 1217, 1229, 1241, 1248, 1261, 1281, 1303, 1304, 1327, 1331, 1342, 1352, 1373, 1377, 1390, 1394, 1400, 1404, 1420, 1423, 1439, 1481, 1491, 1494, 1498, 1501, 1512, 1519, 1537, 1568, 1617, 1636, 1744, 2985, 3014, 3017, 3019, 3022, 3036, 3041, 3044, 3060, 3066, 3068, 3071, 3080, 3089, 3111, 3179, 3186, 3266, 3337, 3571
Zero-point energy: 212.3 kcal/mol
Entropy at 298.15 K (vibrations below 60 cm^-1 counted as 60): 529.8 J/(mol K)
Rotational constants (GHz): 0.690, 0.258, 0.228

39
O=C(Nc1ccncn1)[C@]12CCCCC[C@@H]1CNC2 C14H20N4O
H -0.735 -1.118 -3.534
H -1.744 -1.570 1.776
H 2.962 -0.024 1.639
H 0.083 1.687 -1.136
H -0.705 0.805 1.609
C 0.271 -1.173 -3.106
H 1.555 0.033 -1.901
H 0.933 -1.440 -3.931
C -2.397 0.961 -0.253
H -3.372 0.999 -0.745
H -2.804 -1.721 0.361
H 1.210 3.542 4.367
N 2.921 2.525 3.850
C 0.367 -2.296 -2.071
O 1.480 -1.141 0.443
C 2.576 0.777 2.243
C -0.382 0.988 -1.835
N -2.450 0.279 1.048
C -1.404 0.136 -1.095
C -2.029 -1.104 0.832
H -0.934 1.598 -2.554
C 1.220 1.112 2.232
H 1.375 -2.289 -1.658
N 0.257 0.496 1.452
C -0.642 -2.282 -0.919
H -1.985 -0.409 -1.841
H -2.052 1.987 -0.116
C -0.855 -0.972 -0.154
H 0.241 -3.252 -2.584
H -3.349 0.352 1.498
N 0.736 2.099 2.992
C 0.419 -0.565 0.596
C 0.707 0.194 -2.568
H -1.623 -2.559 -1.315
H -0.357 -3.062 -0.210
C 3.378 1.530 3.081
H 4.439 1.327 3.142
H 1.077 0.808 -3.390
C 1.613 2.745 3.755

**CO[C@H](c1nnno1)[C@H](n1ncnc1CN)S(=O)(=O)NC(C)C, C10H18N8O4S**

Vibrational wavenumbers, cm⁻¹: 34, 36, 40, 46, 52, 60, 71, 74, 91, 95, 112, 141, 154, 177, 189, 209, 217, 235, 252, 260, 274, 288, 291, 320, 332, 340, 363, 376, 408, 441, 453, 481, 489, 541, 590, 610, 657, 681, 688, 692, 733, 746, 807, 810, 859, 866, 883, 910, 925, 942, 966, 967, 987, 1005, 1006, 1044, 1049, 1073, 1080, 1104, 1131, 1155, 1157, 1174, 1188, 1189, 1192, 1208, 1213, 1226, 1260, 1281, 1304, 1318, 1341, 1343, 1372, 1387, 1392, 1395, 1404, 1407, 1416, 1429, 1436, 1454, 1463, 1484, 1493, 1495, 1503, 1509, 1510, 1514, 1520, 1529, 1571, 1592, 1665, 3019, 3034, 3034, 3040, 3055, 3073, 3086, 3086, 3088, 3110, 3122, 3133, 3138, 3162, 3266, 3504, 3571, 3602
Zero-point energy: 202.1 kcal/mol
Entropy at 298.15 K (vibrations below 60 cm^-1 counted as 60): 682.6 J/(mol K)
Rotational constants (GHz): 0.316, 0.231, 0.194

41
CO[C@H](c1nnno1)[C@H](n1ncnc1CN)S(=O)(=O)NC(C)C C10H18N8O4S
H 1.970 -2.961 -2.443
H -1.268 1.637 -3.309
N 3.041 -2.297 -0.793
H -0.758 -0.644 2.179
H -1.016 1.711 4.242
H -2.713 0.511 1.103
H -2.818 0.512 2.867
C -2.513 1.098 1.999
H -0.758 2.062 1.232
O 1.823 -1.060 1.843
N -1.107 -1.877 0.053
O -0.262 0.018 -2.462
S 1.135 0.069 1.309
H -1.408 0.062 -4.121
O 1.736 1.361 1.225
H 3.103 -2.425 0.210
C -1.291 -3.176 -0.082
N -0.234 -3.859 -0.585
C -0.741 2.277 3.352
H 1.753 -0.508 -0.866
C 0.670 -2.914 -0.782
H 2.199 -4.234 -1.250
O 1.732 2.062 -1.757
H 3.944 -2.510 -1.192
N 0.163 -1.719 -0.410
C 0.768 -0.416 -0.406
C -0.109 0.566 -1.177
H -1.305 3.210 3.342
C -1.376 0.561 -3.158
C 2.021 -3.164 -1.371
N 1.945 3.470 -1.739
H -2.218 -3.645 0.199
C -1.044 1.471 2.102
H -1.079 0.675 -0.683
H 0.319 2.512 3.401
H -3.122 2.000 1.972
H -2.299 0.364 -2.609
N -0.055 3.054 -0.980
N 0.907 3.994 -1.290
C 0.512 1.927 -1.273
N -0.248 0.225 2.107

**C=C[C@H](C[C@@H](C=C)C(C)(C)C)C(=O)O, C12H20O2**

Vibrational wavenumbers, cm⁻¹: 12, 27, 41, 73, 78, 94, 105, 190, 210, 221, 236, 258, 271, 279, 305, 320, 334, 359, 411, 422, 438, 446, 485, 540, 601, 638, 667, 700, 774, 796, 837, 898, 919, 938, 945, 949, 951, 960, 986, 994, 1023, 1026, 1032, 1038, 1073, 1100, 1117, 1146, 1192, 1229, 1250, 1260, 1272, 1284, 1310, 1321, 1325, 1342, 1358, 1380, 1403, 1404, 1405, 1431, 1463, 1468, 1487, 1490, 1492, 1497, 1513, 1516, 1525, 1688, 1696, 1812, 3026, 3026, 3028, 3033, 3044, 3086, 3097, 3099, 3102, 3104, 3112, 3117, 3120, 3132, 3141, 3143, 3168, 3231, 3237, 3764
Zero-point energy: 187.1 kcal/mol
Entropy at 298.15 K (vibrations below 60 cm^-1 counted as 60): 539.8 J/(mol K)
Rotational constants (GHz): 0.931, 0.417, 0.380

34
C=C[C@H](C[C@@H](C=C)C(C)(C)C)C(=O)O C12H20O2
C 0.034 3.307 0.571
H 1.226 4.659 0.089
H 1.083 -0.104 -2.110
H 2.849 -2.360 0.539
H -3.981 1.422 0.418
C 0.010 -0.455 -0.208
H -1.038 -0.646 0.043
C 0.408 0.891 0.410
O -0.121 3.761 1.674
C -3.026 1.588 -0.060
H 0.845 -3.799 0.148
H -1.970 1.828 1.738
H 0.983 -0.948 2.438
C -0.573 2.028 0.051
H 2.561 -1.424 -0.923
H -1.901 -0.781 -2.176
H 0.449 0.818 1.497
C 0.108 -0.360 -1.703
C -1.925 1.807 0.656
H -0.652 2.099 -1.034
O 0.844 3.884 -0.342
H 1.008 -2.693 2.251
H 1.405 1.172 0.063
H -0.732 -3.068 -0.170
C 0.557 -1.775 1.873
C 0.820 -1.650 0.371
H 2.717 -0.608 0.638
H 0.555 -2.937 -1.367
H -2.998 1.571 -1.142
H -0.785 -0.443 -3.611
C -0.912 -0.535 -2.542
C 2.322 -1.492 0.139
C 0.344 -2.939 -0.299
H -0.514 -1.817 2.080

**C[S@](=O)/C=C\[C@H](C=O)C1CC1, C8H12O2S**

Vibrational wavenumbers, cm⁻¹: 31, 50, 63, 85, 118, 146, 191, 219, 229, 277, 313, 326, 388, 424, 494, 617, 667, 685, 698, 730, 780, 832, 859, 910, 949, 954, 969, 977, 981, 1037, 1053, 1078, 1081, 1114, 1135, 1189, 1201, 1226, 1240, 1282, 1285, 1332, 1381, 1392, 1441, 1455, 1472, 1475, 1520, 1653, 1773, 2966, 3045, 3078, 3140, 3141, 3149, 3153, 3160, 3165, 3172, 3229, 3243
Zero-point energy: 116.4 kcal/mol
Entropy at 298.15 K (vibrations below 60 cm^-1 counted as 60): 467.5 J/(mol K)
Rotational constants (GHz): 1.665, 0.545, 0.488

23
C[S@](=O)/C=C\[C@H](C=O)C1CC1 C8H12O2S
C 1.173 1.333 0.449
C -2.769 2.133 -1.670
H 1.169 -1.118 2.842
H 0.405 2.125 0.445
C -1.131 0.062 -1.520
H -3.028 1.789 -2.670
C 0.070 -0.263 -1.033
H -1.865 2.738 -1.683
H -1.383 -0.144 -2.554
H 0.777 -0.689 -1.738
H 1.775 -3.338 0.763
O 2.350 1.587 0.494
H -3.598 2.688 -1.239
C 1.197 -2.489 1.094
H 0.132 -2.661 1.163
H -0.214 -0.120 1.077
H 2.818 -1.779 2.446
C 1.650 -1.118 0.681
C 0.610 -0.080 0.363
O -2.011 1.246 0.698
C 1.820 -1.560 2.102
H 2.551 -1.054 0.088
S -2.498 0.714 -0.598